**Calculated bonds broken and formed (gas phase, 298.15 K, bond dissociation enthalpies in kcal/mol, ±0.5 kcal/mol)**

CC(CO)CC[N+](=O)[O-] + C → CCC[N+](=O)[O-] + CCCO; broken C-C in CC(CO)CC[N+](=O)[O-] 90.6, C-H in C 104.7; formed C-C in CCC[N+](=O)[O-] 91.4, C-H in CCCO 99.0; ΔH 195.3 - 190.4 = 4.9 kcal/mol